Conformers, computed (gas phase, atoms numbered as in the SMILES, hydrogens last, ±0.1 kcal/mol)

O/N=C/[C@]12CC[C@H](C#Cc3n[nH]c(C(F)F)n3)O[C@@H]1CCN2:

| conformer | shape | ΔE (kcal/mol) |
| --- | --- | --- |
| 1 | H23-O1-N2-C3 179°; N2-C3-C4-C5 -115°; N12-C13-C14-F15 38°; C3 on C4 axial; N22 on C4 equatorial; C8 on C7 equatorial; C20 on C19 equatorial | 0.00 |
| 2 | H23-O1-N2-C3 179°; N2-C3-C4-C5 -114°; N12-C13-C14-F15 -56°; C3 on C4 axial; N22 on C4 equatorial; C8 on C7 equatorial; C20 on C19 equatorial | 0.06 |
| 3 | H23-O1-N2-C3 179°; N2-C3-C4-C5 -113°; N12-C13-C14-F15 -88°; C3 on C4 axial; N22 on C4 equatorial; C8 on C7 equatorial; C20 on C19 equatorial | 0.11 |
| 4 | H23-O1-N2-C3 179°; N2-C3-C4-C5 -113°; N12-C13-C14-F15 59°; C3 on C4 axial; N22 on C4 equatorial; C8 on C7 equatorial; C20 on C19 equatorial | 0.13 |

O/N=C/[C@]12CC[C@H]1[C@H](/N=C\c1cc[nH]n1)ON2:

| conformer | shape | ΔE (kcal/mol) |
| --- | --- | --- |
| 1 | H18-O1-N2-C3 179°; N2-C3-C4-C5 -2°; C7-C8-N9-C10 90°; N9-C10-C11-C12 169° | 0.00 |
| 2 | H18-O1-N2-C3 -179°; N2-C3-C4-C5 106°; C7-C8-N9-C10 85°; N9-C10-C11-C12 176° | 0.20 |
| 3 | H18-O1-N2-C3 180°; N2-C3-C4-C5 -7°; C7-C8-N9-C10 164°; N9-C10-C11-C12 23° | 1.47 |
| 4 | H18-O1-N2-C3 179°; N2-C3-C4-C5 -4°; C7-C8-N9-C10 82°; N9-C10-C11-C12 174° | 4.08 |
| 5 | H18-O1-N2-C3 180°; N2-C3-C4-C5 -6°; C7-C8-N9-C10 171°; N9-C10-C11-C12 15° | 4.76 |

O/N=C\[C@]12CC[C@H]1[C@H](/N=C/c1cc[nH]n1)ON2:

| conformer | shape | ΔE (kcal/mol) |
| --- | --- | --- |
| 1 | H18-O1-N2-C3 179°; N2-C3-C4-C5 57°; C7-C8-N9-C10 117°; N9-C10-C11-C12 -1° | 0.00 |
| 2 | H18-O1-N2-C3 -179°; N2-C3-C4-C5 165°; C7-C8-N9-C10 -125°; N9-C10-C11-C12 0°; hydrogen bond N17-H···O1 2.24 Å | 0.77 |
| 3 | H18-O1-N2-C3 -180°; N2-C3-C4-C5 57°; C7-C8-N9-C10 -129°; N9-C10-C11-C12 1° | 0.93 |
| 4 | H18-O1-N2-C3 -179°; N2-C3-C4-C5 160°; C7-C8-N9-C10 107°; N9-C10-C11-C12 -2° | 1.89 |
| 5 | H18-O1-N2-C3 179°; N2-C3-C4-C5 -65°; C7-C8-N9-C10 -120°; N9-C10-C11-C12 0° | 2.59 |

O/N=C\[C@]12CC[C@H]1[C@@H](/N=C/c1cc[nH]n1)ON2:

| conformer | shape | ΔE (kcal/mol) |
| --- | --- | --- |
| 1 | H18-O1-N2-C3 -179°; N2-C3-C4-C5 161°; C7-C8-N9-C10 119°; N9-C10-C11-C12 0° | 0.00 |
| 2 | H18-O1-N2-C3 -180°; N2-C3-C4-C5 58°; C7-C8-N9-C10 116°; N9-C10-C11-C12 -1° | 0.83 |
| 3 | H18-O1-N2-C3 -179°; N2-C3-C4-C5 161°; C7-C8-N9-C10 -121°; N9-C10-C11-C12 1° | 1.58 |

O/N=C/[C@@]12CC[C@@H]1CC2:

| conformer | shape | ΔE (kcal/mol) |
| --- | --- | --- |
| 1 | H10-O1-N2-C3 -180°; N2-C3-C4-C5 138° | 0.00 |
| 2 | H10-O1-N2-C3 -180°; N2-C3-C4-C5 -109° | 0.42 |

O/N=C\[C@@]12CC[C@H]1CC2:

| conformer | shape | ΔE (kcal/mol) |
| --- | --- | --- |
| 1 | H10-O1-N2-C3 -180°; N2-C3-C4-C5 86° | 0.00 |
| 2 | H10-O1-N2-C3 -180°; N2-C3-C4-C5 -96° | 3.16 |